# Calculated enthalpies of isomers of C12H23N3OS (gas phase, 298.15 K, ±0.012 eV)

{"isomer": "N[C@]1(S)CNC[C@H](NC(=O)C2CCCCC2)C1", "enthalpy_above_the_lowest_of_these_ev": 0.000}
{"isomer": "N[C@]1(S)CNC[C@@H](NC(=O)C2CCCCC2)C1", "enthalpy_above_the_lowest_of_these_ev": 0.274}